Calculated conformers of CC(C)(C)CNC(=O)c1cccc(C2CC2)c1 (isolated molecules, atoms numbered as in the SMILES, hydrogens last, from a machine-learned potential, ±0.1 kcal/mol)

conformer: shape | ΔE (kcal/mol)
1: C1-C2-C5-N6 -61°; C2-C5-N6-C7 100°; C5-N6-C7-O8 0°; N6-C7-C9-C10 -26°; C12-C13-C14-C15 36° | 0.00
2: C1-C2-C5-N6 -60°; C2-C5-N6-C7 104°; C5-N6-C7-O8 0°; N6-C7-C9-C10 -153°; C12-C13-C14-C15 145° | 0.10
3: C1-C2-C5-N6 -61°; C2-C5-N6-C7 98°; C5-N6-C7-O8 1°; N6-C7-C9-C10 151°; C12-C13-C14-C15 -36° | 0.22
4: C1-C2-C5-N6 60°; C2-C5-N6-C7 104°; C5-N6-C7-O8 -1°; N6-C7-C9-C10 26°; C12-C13-C14-C15 159° | 0.87
5: C1-C2-C5-N6 -60°; C2-C5-N6-C7 99°; C5-N6-C7-O8 0°; N6-C7-C9-C10 -26°; C12-C13-C14-C15 128° | 1.10